**Computed isomers (isolated molecules, 298.15 K, ±0.2 kcal/mol)**

**C12H13FO2**

isomer: ΔH relative to the lowest isomer listed (kcal/mol)
C=C[C@@H](F)O/C=C/c1ccc(OC)cc1: 0.6
C=C[C@@H](F)O/C=C\c1ccc(OC)cc1: 0.0

**C5H9BO3**

C/C=C/[C@@H](C=O)B(O)O: 0.0
C/C=C\[C@@H](C=O)B(O)O: 0.5

**C9H14BF5O3**

CCO[C@@]1(C(F)F)C[C@H](B(O)O)C[C@H]1C(F)(F)F: 1.0
CCO[C@@]1(C(F)F)C[C@@H](B(O)O)C[C@@H]1C(F)(F)F: 2.9
CCO[C@@]1(C(F)F)C[C@H](B(O)O)C[C@@H]1C(F)(F)F: 2.6
CCO[C@@]1(C(F)F)C[C@@H](B(O)O)C[C@H]1C(F)(F)F: 0.0

**C6H6N2O2S**

CS[C@@H]1C(=O)NC(=O)[C@H]1C#N: 0.0
CS[C@@H]1C(=O)NC(=O)[C@@H]1C#N: 1.1